Electron affinities of radicals (calculated, isolated molecules, 298.15 K, ±0.5 kcal/mol)

radical: anion; electron affinity (kcal/mol)
O=[N+]([O-])CS(=O)(=O)[N]CC1CC1: O=[N+]([O-])CS(=O)(=O)[N-]CC1CC1; 85.4